Conformers, computed (isolated molecules, atoms numbered as in the SMILES, hydrogens last, ±0.1 kcal/mol):

N#Cc1ccc([C@@H]2COC(=O)[C@@H]2F)cc1

conformer  shape              energy above the lowest (kcal/mol)
1          C5-C6-C7-C8 54°    0.00
2          C5-C6-C7-C8 -152°  0.36
3          C5-C6-C7-C8 69°    0.89

N#Cc1ccc([C@@H]2COC(=O)[C@@H]2N)cc1

conformer  shape                                     energy above the lowest (kcal/mol)
1          C5-C6-C7-C8 32°; C10-C12-N13-H22 59°      0.00
2          C5-C6-C7-C8 -135°; C10-C12-N13-H22 57°    1.30
3          C5-C6-C7-C8 32°; C10-C12-N13-H22 22°      1.44
4          C5-C6-C7-C8 -146°; C10-C12-N13-H22 -178°  2.90
5          C5-C6-C7-C8 -26°; C10-C12-N13-H22 55°     3.69

N#Cc1ccc([C@@H]2COC(=O)[C@H]2N)cc1

conformer  shape                                    energy above the lowest (kcal/mol)
1          C5-C6-C7-C8 -126°; C10-C12-N13-H22 -36°  0.00
2          C5-C6-C7-C8 -49°; C10-C12-N13-H22 64°    0.41
3          C5-C6-C7-C8 36°; C10-C12-N13-H22 -57°    1.64
4          C5-C6-C7-C8 -149°; C10-C12-N13-H22 56°   2.25
5          C5-C6-C7-C8 -123°; C10-C12-N13-H22 172°  2.73

N#Cc1ccc([C@@H]2COC(=O)[C@@H]2O)cc1

conformer  shape                                                                     energy above the lowest (kcal/mol)
1          C5-C6-C7-C8 -157°; C10-C12-O13-H22 18°; hydrogen bond O13-H···O11 2.29 Å  0.00
2          C5-C6-C7-C8 53°; C10-C12-O13-H22 60°                                      1.48